## Reaction thermochemistry (computed, isolated molecules, 298.15 K, machine-learned potential, ±3 kJ/mol)

| reaction | ΔH (kJ/mol) |
| --- | --- |
| BrC1CCCC(C2CC2)N1 = C1=CNC(C2CC2)CC1 + Br | 68.5 |
| BrC1CCCC(C2CC2)N1 + [H][H] = CC(C)C1CCCC(Br)N1 | -162.1 |
| BrC1CCCC(C2CC2)N1 + ClCl = ClC1CCC(C2CC2)NC1Br + Cl | -132.2 |
| BrC1CCCC(C2CC2)N1 + ClCl = ClC1(C2CCCC(Br)N2)CC1 + Cl | -112.5 |
| BrC1CCCC(Cc2ccccc2)N1 + O[N+](=O)[O-] = O=[N+]([O-])c1ccc(CC2CCCC(Br)N2)cc1 + O | -136.1 |
| BrC1CCCC(Cc2ccccc2)N1 + ClCl = Clc1ccccc1CC1CCCC(Br)N1 + Cl | -128.0 |
| BrC1CCCC(Cc2ccccc2)N1 + ClCl = ClC1CC(Br)NC(Cc2ccccc2)C1 + Cl | -111.8 |
| BrC1CCCC(Cc2ccccc2)N1 + C = CC1CCCC(Br)N1 + Cc1ccccc1 | 7.8 |
| C#CC1CCCC(Br)N1 + Cl = C#CC1CCCC(Cl)N1 + Br | 10.9 |
| C#CC1CCCC(Br)N1 + [H][H] = C=CC1CCCC(Br)N1 | -177.7 |
| C#CC1CCCC(Br)N1 + ClCl = C#CC1CCCC(Cl)(Br)N1 + Cl | -113.8 |
| C#CC1CCCC(Br)N1 + N = C#CC1CCCC(N)N1 + Br | 29.3 |